Reaction thermochemistry (calculated, isolated molecules, 298.15 K, ±4 kJ/mol)

reaction	type	reaction enthalpy (kJ/mol)
N#Cc1cncc(-c2ccccc2)c1 + O[N+](=O)[O-] -> N#Cc1cnc([N+](=O)[O-])c(-c2ccccc2)c1 + O	nitration of the aromatic ring with nitric acid	-100